Bond dissociation enthalpies, computed (gas phase, 298.15 K, some bonds left out, from a machine-learned potential, ±0.02 eV)

C=C(C)[Si](C)(C)C

bond: radicals formed; bond dissociation enthalpy (eV)
C-H: [CH2]C(=C)[Si](C)(C)C + [H] (hydrogen atom); 3.763
C-Si: C=C(C)[Si](C)C + [CH3] (methyl radical); 3.900
C-C: C=[C][Si](C)(C)C + [CH3] (methyl radical); 3.926
C-Si: C=[C]C + C[Si](C)C; 4.170
C-H: [CH2][Si](C)(C)C(=C)C + [H] (hydrogen atom); 4.396

CP(C)C12CCNCC1C2

C-P: [CH3] (methyl radical) + C[P]C12CCNCC1C2; 3.240
C-P: C[P]C + C1C[C]2CC2CN1; 3.486
C-H: CP(C)C12CCN[CH]C1C2 + [H] (hydrogen atom); 3.880
C-H: CP(C)C12C[CH]NCC1C2 + [H] (hydrogen atom); 3.997
C-H: CP(C)C12[CH]CNCC1C2 + [H] (hydrogen atom); 4.136
N-H: CP(C)C12CC[N]CC1C2 + [H] (hydrogen atom); 4.138
C-H: [CH2]P(C)C12CCNCC1C2 + [H] (hydrogen atom); 4.200
C-H: CP(C)C12CCNC[C]1C2 + [H] (hydrogen atom); 4.609
C-H: CP(C)C12[CH]C1CNCC2 + [H] (hydrogen atom); 4.695